Computed geometry (isolated molecules, Å, at the energy minimum)

C#CC/C=C(\C1CCC1)C1CC1, C12H16

Rotational constants (GHz): 1.126, 0.614, 0.452

28
C#CC/C=C(\C1CCC1)C1CC1
C 3.404 2.617 -1.906
C 2.428 1.914 -1.984
C 1.229 1.077 -2.058
C 0.323 1.298 -0.877
C -0.233 0.361 -0.098
C -0.069 -1.113 -0.322
C -1.278 -1.935 -0.845
C -0.771 -3.121 0.003
C -0.002 -2.101 0.870
C -1.113 0.745 1.043
C -0.524 0.879 2.425
C -1.037 2.091 1.699
H 4.267 3.232 -1.843
H 0.693 1.327 -2.978
H 1.527 0.035 -2.148
H 0.103 2.339 -0.670
H 0.781 -1.312 -0.974
H -2.214 -1.542 -0.448
H -1.371 -2.061 -1.921
H -0.088 -3.747 -0.569
H -1.510 -3.752 0.491
H -0.618 -1.753 1.698
H 0.982 -2.373 1.245
H -2.100 0.298 1.019
H 0.548 0.772 2.506
H -1.091 0.500 3.262
H -1.962 2.532 2.039
H -0.305 2.796 1.339

C#CC/C=C(/CC)C1CC1, C10H14

Rotational constants (GHz): 1.987, 0.827, 0.656

24
C#CC/C=C(/CC)C1CC1
C -1.279 -0.275 3.914
C -0.497 0.178 3.116
C 0.447 0.702 2.126
C 0.811 -0.325 1.088
C 0.470 -0.291 -0.205
C 0.972 -1.343 -1.158
C 1.849 -0.755 -2.261
C -0.377 0.784 -0.803
C -1.697 1.173 -0.195
C -1.667 0.405 -1.486
H -1.965 -0.669 4.621
H 0.022 1.586 1.656
H 1.353 1.020 2.647
H 1.408 -1.158 1.444
H 0.119 -1.849 -1.617
H 1.531 -2.096 -0.601
H 1.294 -0.031 -2.857
H 2.206 -1.535 -2.931
H 2.715 -0.249 -1.834
H 0.170 1.585 -1.286
H -2.011 0.640 0.690
H -1.982 2.214 -0.228
H -1.961 -0.633 -1.445
H -1.932 0.920 -2.396

C#CC/C=C(\CC)C1CC1, C10H14

Rotational constants (GHz): 1.741, 0.831, 0.688

24
C#CC/C=C(\CC)C1CC1
C 1.481 3.634 0.466
C 0.712 2.963 -0.174
C -0.232 2.126 -0.919
C -0.762 1.007 -0.063
C -0.642 -0.300 -0.321
C 0.036 -0.847 -1.553
C 1.539 -1.041 -1.351
C -1.137 -1.333 0.629
C -1.397 -1.051 2.077
C -0.210 -1.887 1.688
H 2.161 4.228 1.024
H 0.264 1.743 -1.810
H -1.057 2.755 -1.260
H -1.259 1.322 0.845
H -0.137 -0.196 -2.409
H -0.420 -1.808 -1.801
H 2.022 -0.089 -1.130
H 1.733 -1.715 -0.518
H 2.001 -1.462 -2.243
H -1.787 -2.071 0.175
H -2.237 -1.549 2.537
H -1.198 -0.059 2.449
H -0.235 -2.947 1.888
H 0.761 -1.422 1.774